**Computed conformers (gas phase, atoms numbered as in the SMILES, hydrogens last, from a machine-learned potential, ±0.1 kcal/mol)**

OC(O)(CCl)c1ccc(C(F)(F)F)cc1:

| conformer | shape | energy above the lowest (kcal/mol) |
| --- | --- | --- |
| 1 | H16-O1-C2-O3 -68°; O1-C2-O3-H17 -54°; O1-C2-C4-Cl5 -54°; O1-C2-C6-C7 159°; C8-C9-C10-F11 156° | 0.00 |
| 2 | H16-O1-C2-O3 -73°; O1-C2-O3-H17 72°; O1-C2-C4-Cl5 -62°; O1-C2-C6-C7 152°; C8-C9-C10-F11 -151° | 0.72 |
| 3 | H16-O1-C2-O3 -60°; O1-C2-O3-H17 -64°; O1-C2-C4-Cl5 59°; O1-C2-C6-C7 161°; C8-C9-C10-F11 155° | 1.98 |
| 4 | H16-O1-C2-O3 -72°; O1-C2-O3-H17 70°; O1-C2-C4-Cl5 -62°; O1-C2-C6-C7 -120°; C8-C9-C10-F11 -33° | 3.79 |
| 5 | H16-O1-C2-O3 82°; O1-C2-O3-H17 -71°; O1-C2-C4-Cl5 65°; O1-C2-C6-C7 -26°; C8-C9-C10-F11 -90° | 4.25 |

CP(C)c1c(C(=O)O)coc1NN:

| conformer | shape | energy above the lowest (kcal/mol) |
| --- | --- | --- |
| 1 | C1-P2-C4-C5 48°; C4-C5-C6-O7 3°; C5-C6-O8-H20 -179°; O10-C11-N12-N13 -49°; C11-N12-N13-H23 84° | 0.00 |
| 2 | C1-P2-C4-C5 49°; C4-C5-C6-O7 3°; C5-C6-O8-H20 -179°; O10-C11-N12-N13 -58°; C11-N12-N13-H23 -93° | 1.21 |
| 3 | C1-P2-C4-C5 -57°; C4-C5-C6-O7 -175°; C5-C6-O8-H20 179°; O10-C11-N12-N13 -48°; C11-N12-N13-H23 -32° | 2.17 |
| 4 | C1-P2-C4-C5 -81°; C4-C5-C6-O7 8°; C5-C6-O8-H20 -179°; O10-C11-N12-N13 -54°; C11-N12-N13-H23 -31° | 3.85 |
| 5 | C1-P2-C4-C5 -125°; C4-C5-C6-O7 179°; C5-C6-O8-H20 0°; O10-C11-N12-N13 -62°; C11-N12-N13-H23 -81° | 4.77 |

C#CCCC(=N)OCC:

| conformer | shape | energy above the lowest (kcal/mol) |
| --- | --- | --- |
| 1 | C2-C3-C4-C5 61°; C3-C4-C5-N6 -123°; C4-C5-O7-C8 -178°; C5-O7-C8-C9 178° | 0.00 |
| 2 | C2-C3-C4-C5 -180°; C3-C4-C5-N6 117°; C4-C5-O7-C8 179°; C5-O7-C8-C9 -179° | 0.08 |
| 3 | C2-C3-C4-C5 -69°; C3-C4-C5-N6 7°; C4-C5-O7-C8 -179°; C5-O7-C8-C9 179° | 0.14 |
| 4 | C2-C3-C4-C5 60°; C3-C4-C5-N6 -121°; C4-C5-O7-C8 -176°; C5-O7-C8-C9 81° | 0.26 |

CC(=O)CSSCCC(=O)O:

| conformer | shape | energy above the lowest (kcal/mol) |
| --- | --- | --- |
| 1 | C1-C2-C4-S5 75°; C2-C4-S5-S6 117°; C4-S5-S6-C7 -96°; S5-S6-C7-C8 66°; S6-C7-C8-C9 61°; hydrogen bond O11-H···O3 1.82 Å | 0.00 |
| 2 | C1-C2-C4-S5 -61°; C2-C4-S5-S6 -49°; C4-S5-S6-C7 -76°; S5-S6-C7-C8 -52°; S6-C7-C8-C9 89° | 0.17 |
| 3 | C1-C2-C4-S5 -51°; C2-C4-S5-S6 -51°; C4-S5-S6-C7 -80°; S5-S6-C7-C8 -69°; S6-C7-C8-C9 -69° | 0.48 |
| 4 | C1-C2-C4-S5 -177°; C2-C4-S5-S6 79°; C4-S5-S6-C7 -86°; S5-S6-C7-C8 -51°; S6-C7-C8-C9 -175° | 0.52 |
| 5 | C1-C2-C4-S5 59°; C2-C4-S5-S6 41°; C4-S5-S6-C7 87°; S5-S6-C7-C8 -63°; S6-C7-C8-C9 -169° | 0.69 |

OCC1=NOCC1:

| conformer | shape | energy above the lowest (kcal/mol) |
| --- | --- | --- |
| 1 | H8-O1-C2-C3 0°; O1-C2-C3-N4 1°; hydrogen bond O1-H···N4 2.11 Å | 0.00 |
| 2 | H8-O1-C2-C3 69°; O1-C2-C3-N4 -118° | 0.09 |

Oc1cccc2ccccc12:

| conformer | shape | energy above the lowest (kcal/mol) |
| --- | --- | --- |
| 1 | H12-O1-C2-C3 0° | 0.00 |
| 2 | H12-O1-C2-C3 -180° | 1.25 |